Enthalpies of isomers, calculated (gas phase, 298.15 K, from a machine-learned potential, ±0.01 eV)

**C9H11NO4S**

isomer,relative enthalpy (eV)
C[S@@](=O)N[C@@H](Oc1ccccc1)C(=O)O,0.000
C[S@@](=O)N[C@H](Oc1ccccc1)C(=O)O,0.048

**C9H12O3**

isomer,relative enthalpy (eV)
C#CC/C=C/C(=O)OCCCO,0.000
C#CC/C=C\C(=O)OCCCO,0.102

**C10H12O**

isomer,relative enthalpy (eV)
C[C@@H](c1ccccc1)[C@@H]1CO1,0.000
C[C@@H](c1ccccc1)[C@H]1CO1,0.000